# Geometry, computed (gas phase, Å, at the energy minimum)

## O=C(O)[C@@H]1C[C@@H](C(F)F)[C@H](F)[C@@H]1F, C7H8F4O2

Rotational constants (GHz): 1.244, 0.520, 0.425

21
O=C(O)[C@@H]1C[C@@H](C(F)F)[C@H](F)[C@@H]1F
H 0.81 0.67 1.58
H 1.96 -0.35 -0.18
H -2.12 3.62 0.18
F 0.93 -1.01 -2.38
C 0.19 -0.05 1.05
O -2.04 2.71 -0.13
O -0.55 2.68 1.55
C -1.11 2.12 0.65
C -0.43 0.59 -1.22
C -0.89 0.69 0.23
H -1.86 0.19 0.31
H -0.62 -1.53 -1.23
H -1.21 0.77 -1.96
F 0.17 -2.93 0.70
C 1.02 -0.85 0.02
F 0.57 1.52 -1.43
C 0.18 -0.79 -1.25
C 1.33 -2.26 0.44
F 2.05 -2.25 1.59
H -0.27 -0.71 1.79
H 1.87 -2.82 -0.31

## O=C(O)[C@@H]1C[C@H](C(F)F)[C@@H](F)[C@@H]1F, C7H8F4O2

Rotational constants (GHz): 1.253, 0.531, 0.451

21
O=C(O)[C@@H]1C[C@H](C(F)F)[C@@H](F)[C@@H]1F
C -0.93 -0.69 0.00
C -0.28 -0.21 2.39
H -0.78 1.91 -3.56
O -2.11 1.13 -1.88
C 1.44 -0.38 0.56
H 0.24 -0.89 -1.82
C -0.96 0.83 -2.04
F -1.43 -0.76 2.86
C -0.16 -0.10 -1.18
F 2.12 -1.43 -0.04
C 1.04 0.58 -0.54
H 1.85 0.83 -1.23
O -0.21 1.31 -3.06
F 0.67 -0.39 3.34
C 0.12 -0.91 1.12
H 0.25 -1.96 1.37
H -1.45 -1.60 -0.26
F 0.61 1.75 0.08
H 2.10 0.07 1.30
H -0.45 0.86 2.27
H -1.69 0.02 0.32

## O=C(O)[C@@H]1C[C@@H]([C@@H](O)[N@@]2C[C@@H]2O)c2onnc21, C9H11N3O5

Rotational constants (GHz): 0.939, 0.276, 0.244

28
O=C(O)[C@@H]1C[C@@H]([C@@H](O)[N@@]2C[C@@H]2O)c2onnc21
H -1.37 1.05 1.40
C 1.83 -1.63 0.90
H 2.67 -1.53 1.59
H -0.95 -0.85 -0.20
C 1.57 -3.10 0.65
H -0.11 -1.57 1.93
C -0.14 -0.22 0.18
H 2.47 -4.70 0.33
N 2.99 -0.85 -1.39
C 0.99 -0.19 -0.79
H 0.70 2.37 0.09
N 2.60 -0.12 -2.32
O 0.48 -3.60 0.53
C 0.56 -0.89 1.40
C -0.72 1.15 0.52
O 2.71 -3.79 0.55
O 0.27 2.07 0.90
H -2.18 3.46 -2.02
C -2.50 2.60 -0.35
H -3.23 0.55 0.01
C 2.05 -0.93 -0.40
N -1.44 1.66 -0.63
C -2.85 1.22 -0.75
O 1.19 0.36 -1.96
H -3.17 1.02 -1.76
H 0.87 -0.10 2.08
O -2.62 3.68 -1.19
H -2.66 2.89 0.68

## O=C(O)[C@@H]1C[C@@H]([C@@H](O)[N@]2C[C@@H]2O)c2onnc21, C9H11N3O5

Rotational constants (GHz): 0.961, 0.304, 0.263

28
O=C(O)[C@@H]1C[C@@H]([C@@H](O)[N@]2C[C@@H]2O)c2onnc21
O -0.26 1.51 -3.54
C -0.55 -1.12 1.46
H 0.82 -2.35 0.37
H -2.60 2.24 -1.13
H 1.48 1.37 -1.28
N -1.78 -1.54 1.87
C -0.65 0.18 1.12
C 0.52 0.99 -0.93
N -0.45 2.04 -1.19
C 1.61 -0.37 0.94
H 1.23 -4.10 3.25
H -2.00 0.62 -1.76
O 0.90 -3.70 2.43
H -0.84 1.51 -4.31
C 1.35 -2.43 2.43
C 0.82 -1.68 1.23
C -0.86 2.30 -2.54
C -1.81 1.67 -1.60
O 0.25 -0.26 -1.52
H -0.93 3.35 -2.81
N -2.61 -0.61 1.81
H 0.87 1.71 1.04
O 2.06 -1.98 3.29
H 2.34 -0.52 0.15
O -1.88 0.61 1.29
H 2.14 -0.10 1.85
H 0.23 -0.11 -2.48
C 0.61 0.76 0.57

## O=C(O)[C@@H]1C[C@@H]([C@H](O)[N@@]2C[C@@H]2O)c2onnc21, C9H11N3O5

Rotational constants (GHz): 0.906, 0.285, 0.238

28
O=C(O)[C@@H]1C[C@@H]([C@H](O)[N@@]2C[C@@H]2O)c2onnc21
C 2.27 1.43 2.30
O -3.40 -1.56 -2.71
C 1.75 0.13 0.18
C -2.30 -0.73 -2.66
H 0.56 -0.65 -3.10
C 2.00 0.06 1.72
H 2.97 2.26 3.82
H -1.66 1.36 -2.45
H 0.08 -1.64 -1.20
N -1.16 -1.04 3.14
C -2.30 0.60 -2.01
N -1.65 -0.57 -1.39
O -1.46 -0.70 1.71
H 2.82 -0.60 1.98
H -3.71 -1.67 -1.80
C 0.22 0.19 -0.07
H 2.14 -0.79 -0.26
O 0.48 -0.00 -2.39
H -3.18 0.95 -1.50
O 2.89 1.35 3.49
C -0.29 -0.34 1.23
C 0.67 -0.43 2.18
N 0.06 -0.85 3.33
C -0.21 -0.59 -1.30
H -0.11 1.22 -0.20
O 1.94 2.47 1.79
H -1.70 -0.85 -3.55
H 2.26 0.97 -0.27

## O=C(O)[C@@H]1C[C@@H]([C@H](O)[N@@]2C[C@H]2O)c2onnc21, C9H11N3O5

Rotational constants (GHz): 0.953, 0.304, 0.267

28
O=C(O)[C@@H]1C[C@@H]([C@H](O)[N@@]2C[C@H]2O)c2onnc21
C -0.80 -0.24 -0.96
C -1.35 1.84 1.49
C 1.68 -1.44 -2.81
O -1.10 1.04 3.79
O -2.05 0.10 -1.14
N -0.86 0.75 -2.92
O 1.62 -2.61 -2.51
N -2.03 0.78 -2.50
C -0.04 0.14 -2.01
C -0.29 -0.44 1.51
H 2.04 -1.60 -0.25
N -0.13 1.01 1.53
O -1.55 -0.93 1.89
C -0.04 -0.95 0.10
C -0.53 1.74 2.71
H -0.29 -2.01 0.09
H 0.49 -0.84 2.17
H -2.29 1.31 1.51
C 1.42 -0.71 -0.39
H 2.09 -1.80 -4.60
H 0.13 2.53 3.01
H -0.42 0.89 4.45
C 1.39 -0.28 -1.88
O 1.97 -1.02 -4.05
H -1.30 2.71 0.86
H 2.10 0.52 -2.10
H -1.73 -0.60 2.78
H 1.83 0.11 0.19